A molecule relaxed and distorted: computed positions (Å); atoms in the order of the SMILES, hydrogens last

**O=C(O)N(C1CC1)[C@H]1CO1**

31.0 kcal/mol higher:
| atom | x (Å) | y (Å) | z (Å) |
| --- | --- | --- | --- |
| O1 | 0.037 | -0.614 | -2.553 |
| C2 | 0.633 | 0.086 | -1.849 |
| O3 | 1.621 | 1.009 | -2.168 |
| N4 | 0.216 | 0.290 | -0.526 |
| C5 | -0.889 | -0.508 | 0.000 |
| C6 | -0.775 | -1.314 | 1.180 |
| C7 | -0.726 | -2.045 | -0.128 |
| C8 | 0.720 | 1.317 | 0.258 |
| C9 | 0.084 | 1.834 | 1.422 |
| O10 | 1.311 | 1.050 | 1.499 |
| H11 | 1.813 | 0.710 | -3.054 |
| H12 | -1.908 | -0.176 | -0.262 |
| H13 | 0.250 | -1.285 | 1.734 |
| H14 | -1.618 | -1.444 | 1.794 |
| H15 | -1.760 | -2.549 | -0.432 |
| H16 | 0.207 | -2.314 | -0.549 |
| H17 | 1.206 | 2.034 | -0.377 |
| H18 | 0.114 | 2.766 | 1.819 |
| H19 | -0.843 | 1.189 | 1.845 |

Relaxed:
| atom | x (Å) | y (Å) | z (Å) |
| --- | --- | --- | --- |
| O1 | 0.104 | -0.668 | -2.605 |
| C2 | 0.596 | 0.105 | -1.818 |
| O3 | 1.641 | 0.905 | -2.143 |
| N4 | 0.191 | 0.281 | -0.524 |
| C5 | -0.897 | -0.527 | -0.049 |
| C6 | -0.711 | -1.323 | 1.217 |
| C7 | -0.759 | -2.013 | -0.113 |
| C8 | 0.696 | 1.357 | 0.261 |
| C9 | 0.069 | 1.771 | 1.509 |
| O10 | 1.309 | 1.041 | 1.505 |
| H11 | 1.826 | 0.698 | -3.065 |
| H12 | -1.879 | -0.113 | -0.237 |
| H13 | 0.247 | -1.240 | 1.704 |
| H14 | -1.566 | -1.405 | 1.871 |
| H15 | -1.640 | -2.573 | -0.382 |
| H16 | 0.167 | -2.393 | -0.515 |
| H17 | 1.236 | 2.081 | -0.328 |
| H18 | 0.146 | 2.804 | 1.826 |
| H19 | -0.777 | 1.214 | 1.887 |